**Computed vibrations of C1CC[C@@H]2CNCC[C@@H]2SC1, C9H17NS (isolated molecules, harmonic)**

Frequencies (harmonic, cm-1): 104, 125, 166, 223, 233, 263, 294, 340, 370, 379, 460, 478, 491, 541, 577, 685, 713, 770, 809, 825, 829, 876, 895, 922, 961, 976, 995, 1017, 1051, 1068, 1088, 1100, 1120, 1139, 1162, 1173, 1210, 1215, 1248, 1260, 1277, 1291, 1309, 1333, 1337, 1350, 1368, 1374, 1380, 1392, 1398, 1401, 1404, 1465, 1476, 1480, 1486, 1492, 1496, 1499, 1501, 2979, 3013, 3018, 3022, 3023, 3026, 3032, 3035, 3050, 3063, 3070, 3073, 3080, 3084, 3093, 3099, 3503
Zero-point energy: 669 kJ/mol
Entropy at 298.15 K (vibrations below 60 cm^-1 counted as 60): 407.1 J/(mol K)
Rotational constants (GHz): 1.676, 0.775, 0.613